Electron affinities of radicals (calculated, isolated molecules, 298.15 K, ±0.03 eV)

radical	anion	electron affinity (eV)
CC(=O)Nc1cccc(C(=O)OCC[NH])c1	CC(=O)Nc1cccc(C(=O)OCC[NH-])c1	1.164
CC(=O)Nc1cccc(C(=O)O[CH]C(N)=O)c1	CC(=O)Nc1cccc(C(=O)O[CH-]C(N)=O)c1	1.849
[CH2]C(=O)Nc1cccc(C(=O)OCCO)c1	[CH2-]C(=O)Nc1cccc(C(=O)OCCO)c1	2.184
[CH2]C(=O)Nc1cccc(C(=O)OCCN)c1	[CH2-]C(=O)Nc1cccc(C(=O)OCCN)c1	2.191
[CH2]C(=O)Nc1cccc(C(=O)OCC(N)=O)c1	[CH2-]C(=O)Nc1cccc(C(=O)OCC(N)=O)c1	2.244
CC(=O)Nc1cccc(C(=O)OCC[O])c1	CC(=O)Nc1cccc(C(=O)OCC[O-])c1	2.563
CC(=O)[N]c1cccc(C(=O)OCCN)c1	CC(=O)[N-]c1cccc(C(=O)OCCN)c1	2.967
CC(=O)[N]c1cccc(C(=O)OCCO)c1	CC(=O)[N-]c1cccc(C(=O)OCCO)c1	3.009
CC(=O)[N]c1cccc(C(=O)OCC(N)=O)c1	CC(=O)[N-]c1cccc(C(=O)OCC(N)=O)c1	3.251
CC(=O)Nc1cccc(C(=O)OCC([NH])=O)c1	CC(=O)Nc1cccc(C(=O)OCC([NH-])=O)c1	3.422